Calculated conformers (isolated molecules, atoms numbered as in the SMILES, hydrogens last, ±0.4 kJ/mol)

CC(=O)N[C@H]1CCC(=O)[C@@H](F)C1

conformer	shape	energy above the lowest (kJ/mol)
1	C1-C2-N4-C5 179°; C2-N4-C5-C6 80°	0.00
2	C1-C2-N4-C5 -177°; C2-N4-C5-C6 78°	0.05
3	C1-C2-N4-C5 -177°; C2-N4-C5-C6 78°	5.87
4	C1-C2-N4-C5 9°; C2-N4-C5-C6 85°	18.04
5	C1-C2-N4-C5 174°; C2-N4-C5-C6 154°	20.16

C=C[C@H](O)N/C=C\[N+](=O)[O-]

conformer	shape	energy above the lowest (kJ/mol)
1	C1-C2-C3-O4 -10°; C2-C3-O4-H15 -60°; C2-C3-N5-C6 -165°; C3-N5-C6-C7 -171°; C6-C7-N8-O9 180°; hydrogen bond N5-H···O10 1.97 Å	0.00
2	C1-C2-C3-O4 -2°; C2-C3-O4-H15 179°; C2-C3-N5-C6 54°; C3-N5-C6-C7 172°; C6-C7-N8-O9 1°; hydrogen bond N5-H···O9 1.95 Å	1.15
3	C1-C2-C3-O4 -114°; C2-C3-O4-H15 49°; C2-C3-N5-C6 -161°; C3-N5-C6-C7 -168°; C6-C7-N8-O9 -2°; hydrogen bond N5-H···O9 1.96 Å	5.84
4	C1-C2-C3-O4 10°; C2-C3-O4-H15 62°; C2-C3-N5-C6 -160°; C3-N5-C6-C7 -168°; C6-C7-N8-O9 -1°; hydrogen bond N5-H···O9 1.98 Å	5.86
5	C1-C2-C3-O4 -125°; C2-C3-O4-H15 178°; C2-C3-N5-C6 68°; C3-N5-C6-C7 -168°; C6-C7-N8-O9 -1°; hydrogen bond N5-H···O9 1.96 Å	6.46

O=[N+]([O-])c1ccc(NC(=S)NC(F)F)cc1

conformer	shape	energy above the lowest (kJ/mol)
1	O1-N2-C4-C5 -180°; C6-C7-N8-C9 141°; C7-N8-C9-S10 174°; N8-C9-N11-C12 -177°; C9-N11-C12-F13 -149°	0.00
2	O1-N2-C4-C5 1°; C6-C7-N8-C9 46°; C7-N8-C9-S10 -176°; N8-C9-N11-C12 -179°; C9-N11-C12-F13 -133°	0.95
3	O1-N2-C4-C5 -179°; C6-C7-N8-C9 -23°; C7-N8-C9-S10 -5°; N8-C9-N11-C12 -26°; C9-N11-C12-F13 -49°	5.39
4	O1-N2-C4-C5 2°; C6-C7-N8-C9 -43°; C7-N8-C9-S10 -3°; N8-C9-N11-C12 -178°; C9-N11-C12-F13 -151°	7.91
5	O1-N2-C4-C5 179°; C6-C7-N8-C9 13°; C7-N8-C9-S10 -144°; N8-C9-N11-C12 38°; C9-N11-C12-F13 99°	12.74

O=COCCCCl

conformer	shape	energy above the lowest (kJ/mol)
1	O1-C2-O3-C4 -1°; C2-O3-C4-C5 83°; O3-C4-C5-C6 58°; C4-C5-C6-Cl7 65°	0.00
2	O1-C2-O3-C4 -1°; C2-O3-C4-C5 178°; O3-C4-C5-C6 61°; C4-C5-C6-Cl7 64°	0.11
3	O1-C2-O3-C4 0°; C2-O3-C4-C5 -81°; O3-C4-C5-C6 177°; C4-C5-C6-Cl7 63°	2.28
4	O1-C2-O3-C4 0°; C2-O3-C4-C5 179°; O3-C4-C5-C6 63°; C4-C5-C6-Cl7 177°	3.09
5	O1-C2-O3-C4 2°; C2-O3-C4-C5 -98°; O3-C4-C5-C6 68°; C4-C5-C6-Cl7 178°	4.10

CC(=O)CCC(=O)[C@H](O)CCO

conformer	shape	energy above the lowest (kJ/mol)
1	C1-C2-C4-C5 164°; C2-C4-C5-C6 -60°; C4-C5-C6-O7 -14°; C5-C6-C8-O9 6°; C6-C8-O9-H21 -70°; hydrogen bond O9-H···O12 2.05 Å; hydrogen bond O12-H···O3 1.92 Å	0.00
2	C1-C2-C4-C5 170°; C2-C4-C5-C6 -64°; C4-C5-C6-O7 -25°; C5-C6-C8-O9 179°; C6-C8-O9-H21 8°; hydrogen bond O9-H···O7 1.98 Å	0.82
3	C1-C2-C4-C5 -170°; C2-C4-C5-C6 68°; C4-C5-C6-O7 31°; C5-C6-C8-O9 -165°; C6-C8-O9-H21 -10°; hydrogen bond O9-H···O7 2.03 Å; hydrogen bond O12-H···O3 2.20 Å	5.55
4	C1-C2-C4-C5 -178°; C2-C4-C5-C6 178°; C4-C5-C6-O7 -11°; C5-C6-C8-O9 176°; C6-C8-O9-H21 10°; hydrogen bond O9-H···O7 1.96 Å; hydrogen bond O12-H···O9 2.02 Å	9.41
5	C1-C2-C4-C5 175°; C2-C4-C5-C6 -64°; C4-C5-C6-O7 -31°; C5-C6-C8-O9 178°; C6-C8-O9-H21 5°; hydrogen bond O9-H···O7 1.99 Å	10.25

N#C[C@](O)(CCl)Cc1ccncc1

conformer	shape	energy above the lowest (kJ/mol)
1	C2-C3-O4-H14 -67°; C2-C3-C5-Cl6 65°; C2-C3-C7-C8 66°; C3-C7-C8-C9 -79°	0.00
2	C2-C3-O4-H14 -71°; C2-C3-C5-Cl6 65°; C2-C3-C7-C8 173°; C3-C7-C8-C9 -107°	1.44
3	C2-C3-O4-H14 -167°; C2-C3-C5-Cl6 175°; C2-C3-C7-C8 63°; C3-C7-C8-C9 -83°	1.62
4	C2-C3-O4-H14 68°; C2-C3-C5-Cl6 -62°; C2-C3-C7-C8 -67°; C3-C7-C8-C9 -92°	1.93
5	C2-C3-O4-H14 -66°; C2-C3-C5-Cl6 66°; C2-C3-C7-C8 -58°; C3-C7-C8-C9 -83°	2.36